## Calculated geometry and vibrations of O=C=C(CC(=O)O)OC(F)(F)F, C5H3F3O4 (gas phase, Å, at the energy minimum)

Harmonic vibrations (cm^-1): 34, 36, 44, 73, 96, 167, 181, 301, 365, 395, 460, 476, 511, 526, 571, 628, 636, 659, 684, 745, 824, 881, 916, 965, 1160, 1198, 1219, 1244, 1258, 1310, 1321, 1405, 1434, 1453, 1832, 2206, 3064, 3117, 3772
Zero-point energy: 2.366 eV
Entropy at 298.15 K (vibrations below 60 cm^-1 counted as 60): 450.6 J/(mol K)
Rotational constants (GHz): 1.260, 0.639, 0.497

15
O=C=C(CC(=O)O)OC(F)(F)F C5H3F3O4
C 0.6874 -0.7415 0.3650
C -1.9690 0.4447 -1.1635
O 2.8965 -0.7879 -0.4510
H 3.7019 -0.2632 -0.5429
F -3.0568 0.3779 -0.3993
C 1.9818 0.0109 0.1308
O -1.4590 0.6020 2.8121
F -1.7344 -0.7856 -1.6224
C -0.4689 0.1663 0.5779
C -0.9938 0.4184 1.7663
O -0.9067 0.9553 -0.4948
H 0.8363 -1.3727 1.2430
F -2.2150 1.2378 -2.1844
O 2.1937 1.1503 0.4366
H 0.5061 -1.4128 -0.4734